## Bond lengths and angles (computed, isolated molecules, atoms numbered as in the SMILES, hydrogens last)

### CC(C)c1ccc(CO)nc1

| bond | length (Å) |
| --- | --- |
| C1-C2 | 1.528 |
| C2-C3 | 1.527 |
| C2-C4 | 1.508 |
| C4:C5 | 1.398 |
| C5:C6 | 1.382 |
| C6:C7 | 1.396 |
| C7-C8 | 1.511 |
| C8-O9 | 1.402 |
| C7:N10 | 1.328 |
| N10:C11 | 1.339 |
| C11:C4 | 1.387 |
| C1-H12 | 1.090 |
| C1-H13 | 1.091 |
| C1-H14 | 1.089 |
| C2-H15 | 1.093 |
| C3-H16 | 1.090 |
| C3-H17 | 1.089 |
| C3-H18 | 1.091 |
| C5-H19 | 1.082 |
| C6-H20 | 1.082 |
| C8-H21 | 1.094 |
| C8-H22 | 1.094 |
| O9-H23 | 0.968 |
| C11-H24 | 1.084 |

| angle | value (degrees) |
| --- | --- |
| C1-C2-C3 | 110.8 |
| C1-C2-C4 | 111.3 |
| C3-C2-C4 | 111.4 |
| C2-C4-C5 | 122.2 |
| C2-C4-C11 | 121.1 |
| C5-C4-C11 | 116.7 |
| C4-C5-C6 | 119.7 |
| C5-C6-C7 | 118.9 |
| C6-C7-C8 | 121.7 |
| C6-C7-N10 | 122.3 |
| C8-C7-N10 | 116.1 |
| C7-C8-O9 | 112.0 |
| C7-N10-C11 | 118.3 |
| N10-C11-C4 | 124.2 |

### CC(C)c1ccc(Cc2ccccc2)cn1

| bond | length (Å) |
| --- | --- |
| C1-C2 | 1.527 |
| C2-C3 | 1.527 |
| C2-C4 | 1.509 |
| C4:C5 | 1.396 |
| C5:C6 | 1.385 |
| C6:C7 | 1.393 |
| C7-C8 | 1.507 |
| C8-C9 | 1.509 |
| C9:C10 | 1.396 |
| C10:C11 | 1.388 |
| C11:C12 | 1.393 |
| C12:C13 | 1.389 |
| C13:C14 | 1.393 |
| C7:C15 | 1.391 |
| C15:N16 | 1.335 |
| N16:C4 | 1.336 |
| C14:C9 | 1.392 |
| C1-H17 | 1.090 |
| C1-H18 | 1.090 |
| C1-H19 | 1.089 |
| C2-H20 | 1.093 |
| C3-H21 | 1.089 |
| C3-H22 | 1.090 |
| C3-H23 | 1.090 |
| C5-H24 | 1.081 |
| C6-H25 | 1.083 |
| C8-H26 | 1.092 |
| C8-H27 | 1.091 |
| C10-H28 | 1.083 |
| C11-H29 | 1.081 |
| C12-H30 | 1.081 |
| C13-H31 | 1.081 |
| C14-H32 | 1.083 |
| C15-H33 | 1.085 |

| angle | value (degrees) |
| --- | --- |
| C1-C2-C3 | 110.7 |
| C1-C2-C4 | 110.5 |
| C3-C2-C4 | 110.3 |
| C2-C4-C5 | 121.7 |
| C2-C4-N16 | 116.6 |
| C5-C4-N16 | 121.8 |
| C4-C5-C6 | 119.4 |
| C5-C6-C7 | 119.3 |
| C6-C7-C8 | 121.7 |
| C6-C7-C15 | 116.9 |
| C8-C7-C15 | 121.4 |
| C7-C8-C9 | 112.5 |
| C8-C9-C10 | 120.1 |
| C8-C9-C14 | 121.2 |